Effects of one substituent, computed (isolated molecules, 298.15 K, ±0.02 eV)

**Bond dissociation enthalpy**

substituent	molecule	product	bond dissociation enthalpy (eV)
carbamoyl	CCc1cccc2cc(C(N)=O)[nH]c12	CCc1cccc2[c]c(C(N)=O)[nH]c12 + [H]	5.160
ethyl	CCc1cc2cccc(CC)c2[nH]1	CCc1[c]c2cccc(CC)c2[nH]1 + [H]	5.183
acetyl	CCc1cccc2cc(C(C)=O)[nH]c12	CCc1cccc2[c]c(C(C)=O)[nH]c12 + [H]	5.184
cyclopropyl	CCc1cccc2cc(C3CC3)[nH]c12	CCc1cccc2[c]c(C3CC3)[nH]c12 + [H]	5.186
aminomethyl	CCc1cccc2cc(CN)[nH]c12	CCc1cccc2[c]c(CN)[nH]c12 + [H]	5.188
methyl	CCc1cccc2cc(C)[nH]c12	CCc1cccc2[c]c(C)[nH]c12 + [H]	5.191
H	CCc1cccc2cc[nH]c12	CCc1cccc2[c]c[nH]c12 + [H]	5.194
dimethylamino	CCc1cccc2cc(N(C)C)[nH]c12	CCc1cccc2[c]c(N(C)C)[nH]c12 + [H]	5.197
vinyl	C=Cc1cc2cccc(CC)c2[nH]1	C=Cc1[c]c2cccc(CC)c2[nH]1 + [H]	5.197
formyl	CCc1cccc2cc(C=O)[nH]c12	CCc1cccc2[c]c(C=O)[nH]c12 + [H]	5.206
amino	CCc1cccc2cc(N)[nH]c12	CCc1cccc2[c]c(N)[nH]c12 + [H]	5.206
acetamido	CCc1cccc2cc(NC(C)=O)[nH]c12	CCc1cccc2[c]c(NC(C)=O)[nH]c12 + [H]	5.217
ethynyl	C#Cc1cc2cccc(CC)c2[nH]1	C#Cc1[c]c2cccc(CC)c2[nH]1 + [H]	5.222
methoxycarbonyl	CCc1cccc2cc(C(=O)OC)[nH]c12	CCc1cccc2[c]c(C(=O)OC)[nH]c12 + [H]	5.226
carboxy	CCc1cccc2cc(C(=O)O)[nH]c12	CCc1cccc2[c]c(C(=O)O)[nH]c12 + [H]	5.231
trifluoromethyl	CCc1cccc2cc(C(F)(F)F)[nH]c12	CCc1cccc2[c]c(C(F)(F)F)[nH]c12 + [H]	5.240
bromo	CCc1cccc2cc(Br)[nH]c12	CCc1cccc2[c]c(Br)[nH]c12 + [H]	5.243
methylsulfonyl	CCc1cccc2cc(S(C)(=O)=O)[nH]c12	CCc1cccc2[c]c(S(C)(=O)=O)[nH]c12 + [H]	5.244
chloro	CCc1cccc2cc(Cl)[nH]c12	CCc1cccc2[c]c(Cl)[nH]c12 + [H]	5.249
nitro	CCc1cccc2cc([N+](=O)[O-])[nH]c12	CCc1cccc2[c]c([N+](=O)[O-])[nH]c12 + [H]	5.283

substituent	molecule	product	bond dissociation enthalpy (eV)
phenyl	C=CCC(C#N)c1ccccc1	C=CC[CH]c1ccccc1 + [C]#N	4.667
4-methoxyphenyl	C=CCC(C#N)c1ccc(OC)cc1	C=CC[CH]c1ccc(OC)cc1 + [C]#N	4.667
acetoxy	C=CCC(C#N)OC(C)=O	C=CC[CH]OC(C)=O + [C]#N	4.980
methylsulfonyl	C=CCC(C#N)S(C)(=O)=O	C=CC[CH]S(C)(=O)=O + [C]#N	5.017
dimethylphosphino	C=CCC(C#N)P(C)C	C=CC[CH]P(C)C + [C]#N	5.106
isopropyl	C=CCC(C#N)C(C)C	C=CC[CH]C(C)C + [C]#N	5.234
H	C=CCCC#N	[CH2]CC=C + [C]#N	5.252

**Proton affinity**

substituent	molecule	product	proton affinity (eV)
formyl	O=CC(=O)CCC(=O)Cl	O=CC(=[OH+])CCC(=O)Cl	8.187
H	O=CCCC(=O)Cl	O=C(Cl)CCC=[OH+]	8.348
hydroxy	O=C(O)CCC(=O)Cl	O=C(Cl)CCC(O)=[OH+]	8.501
oxiranyl	O=C(Cl)CCC(=O)C1CO1	O=C(Cl)CCC(=[OH+])C1CO1	8.574
methyl	CC(=O)CCC(=O)Cl	CC(=[OH+])CCC(=O)Cl	8.678
isopropenyl	C=C(C)C(=O)CCC(=O)Cl	C=C(C)C(=[OH+])CCC(=O)Cl	8.854